Computed bonds broken and formed (isolated molecules, 298.15 K, bond dissociation enthalpies in kcal/mol, ±0.5 kcal/mol)

C#Cc1cc(S)on1 + C -> C#Cc1cc(C)on1 + S; broken C-S in C#Cc1cc(S)on1 93.2, C-H in C 104.7; formed C-C in C#Cc1cc(C)on1 113.0, S-H in S 90.9; ΔH 197.9 - 203.9 = -6.0 kcal/mol

C1=C(C2CO2)CC1c1ccccc1 + Cl -> ClC1OC1C1=CC(c2ccccc2)C1 + [H][H]; broken C-H in C1=C(C2CO2)CC1c1ccccc1 103.3, Cl-H in Cl 103.0; formed C-Cl in ClC1OC1C1=CC(c2ccccc2)C1 88.1, H-H in [H][H] 104.1; ΔH 206.3 - 192.2 = 14.1 kcal/mol